Effects of one substituent, calculated (isolated molecules, 298.15 K, ±3 kJ/mol):

Bond dissociation enthalpy

substituent: molecule | product | bond dissociation enthalpy (kJ/mol)
dimethylamino: CN(C)c1cccc(C(=O)OCC(F)(F)F)c1 | CN(C)c1cccc(C(=O)O[CH]C(F)(F)F)c1 + [H] | 415.6
acetamido: CC(=O)Nc1cccc(C(=O)OCC(F)(F)F)c1 | CC(=O)Nc1cccc(C(=O)O[CH]C(F)(F)F)c1 + [H] | 416.9
carboxy: O=C(O)c1cccc(C(=O)OCC(F)(F)F)c1 | O=C(O)c1cccc(C(=O)O[CH]C(F)(F)F)c1 + [H] | 417.5
acetyl: CC(=O)c1cccc(C(=O)OCC(F)(F)F)c1 | CC(=O)c1cccc(C(=O)O[CH]C(F)(F)F)c1 + [H] | 417.6
nitro: O=C(OCC(F)(F)F)c1cccc([N+](=O)[O-])c1 | O=C(O[CH]C(F)(F)F)c1cccc([N+](=O)[O-])c1 + [H] | 419.1

Deprotonation enthalpy

substituent: molecule | product | deprotonation enthalpy (kJ/mol)
methylsulfonyl: CS(=O)(=O)c1c[nH]c(CN)n1 | CS(=O)(=O)c1c[n-]c(CN)n1 | 1382.5
trifluoromethyl: NCc1nc(C(F)(F)F)c[nH]1 | NCc1nc(C(F)(F)F)c[n-]1 | 1403.2
acetoxy: CC(=O)Oc1c[nH]c(CN)n1 | CC(=O)Oc1c[n-]c(CN)n1 | 1421.5
fluoro: NCc1nc(F)c[nH]1 | NCc1nc(F)c[n-]1 | 1433.2
aminomethyl: NCc1c[nH]c(CN)n1 | NCc1c[n-]c(CN)n1 | 1445.0

Oxime formation with NO

substituent: molecule | product | reaction enthalpy (kJ/mol)
trifluoromethyl: O=C(Cc1ccco1)CC(F)(F)F | ON=C(Cc1ccco1)CC(F)(F)F + O | -52.2
phenoxy: O=C(COc1ccccc1)Cc1ccco1 | ON=C(COc1ccccc1)Cc1ccco1 + O | -49.1
dimethylphosphino: CP(C)CC(=O)Cc1ccco1 | CP(C)CC(Cc1ccco1)=NO + O | -45.8
H: 2-(2-oxopropyl)furan (CC(=O)Cc1ccco1) | CC(Cc1ccco1)=NO + O | -45.6
hydroxy: O=C(CO)Cc1ccco1 | OCC(Cc1ccco1)=NO + O | -37.3